**Bond strengths (calculated, gas phase, 298.15 K, ±1.9 kJ/mol)**

CC(=O)n1cnnc1

{"bond": "C-H", "radicals_formed": "CC(=O)n1[c]nnc1 + hydrogen atom, [H]", "bond_dissociation_enthalpy_kj_per_mol": 493}
{"bond": "C-H", "radicals_formed": "[CH2]C(=O)n1cnnc1 + hydrogen atom, [H]", "bond_dissociation_enthalpy_kj_per_mol": 411}
{"bond": "C-C", "radicals_formed": "methyl radical, [CH3] + O=[C]n1cnnc1", "bond_dissociation_enthalpy_kj_per_mol": 384}
{"bond": "C-N", "radicals_formed": "acetyl radical, C[C]=O + C1=NN=C[N]1", "bond_dissociation_enthalpy_kj_per_mol": 372}

CC1(F)CCNCC1

{"bond": "C-F", "radicals_formed": "C[C]1CCNCC1 + fluorine atom, [F]", "bond_dissociation_enthalpy_kj_per_mol": 489}
{"bond": "C-H", "radicals_formed": "[CH2]C1(F)CCNCC1 + hydrogen atom, [H]", "bond_dissociation_enthalpy_kj_per_mol": 433}
{"bond": "C-H", "radicals_formed": "CC1(F)[CH]CNCC1 + hydrogen atom, [H]", "bond_dissociation_enthalpy_kj_per_mol": 425}
{"bond": "N-H", "radicals_formed": "CC1(F)CC[N]CC1 + hydrogen atom, [H]", "bond_dissociation_enthalpy_kj_per_mol": 399}
{"bond": "C-H", "radicals_formed": "CC1(F)C[CH]NCC1 + hydrogen atom, [H]", "bond_dissociation_enthalpy_kj_per_mol": 388}
{"bond": "C-C", "radicals_formed": "methyl radical, [CH3] + F[C]1CCNCC1", "bond_dissociation_enthalpy_kj_per_mol": 385}

O=c1ccoc(CF)c1

{"bond": "C-H", "radicals_formed": "O=c1[c]c(CF)occ1 + hydrogen atom, [H]", "bond_dissociation_enthalpy_kj_per_mol": 488}
{"bond": "C-H", "radicals_formed": "O=c1[c]coc(CF)c1 + hydrogen atom, [H]", "bond_dissociation_enthalpy_kj_per_mol": 488}
{"bond": "C-H", "radicals_formed": "O=c1c[c]oc(CF)c1 + hydrogen atom, [H]", "bond_dissociation_enthalpy_kj_per_mol": 473}
{"bond": "C-C", "radicals_formed": "O=c1c[c]occ1 + [CH2]F", "bond_dissociation_enthalpy_kj_per_mol": 437}
{"bond": "C-F", "radicals_formed": "[CH2]c1cc(=O)cco1 + fluorine atom, [F]", "bond_dissociation_enthalpy_kj_per_mol": 408}
{"bond": "C-H", "radicals_formed": "O=c1ccoc([CH]F)c1 + hydrogen atom, [H]", "bond_dissociation_enthalpy_kj_per_mol": 372}

O=[N+]([O-])CNCCl

{"bond": "N-H", "radicals_formed": "O=[N+]([O-])C[N]CCl + hydrogen atom, [H]", "bond_dissociation_enthalpy_kj_per_mol": 433}
{"bond": "C-H", "radicals_formed": "O=[N+]([O-])CN[CH]Cl + hydrogen atom, [H]", "bond_dissociation_enthalpy_kj_per_mol": 400}
{"bond": "C-N", "radicals_formed": "[CH2][N+](=O)[O-] + [NH]CCl", "bond_dissociation_enthalpy_kj_per_mol": 366}
{"bond": "C-H", "radicals_formed": "O=[N+]([O-])[CH]NCCl + hydrogen atom, [H]", "bond_dissociation_enthalpy_kj_per_mol": 360}
{"bond": "C-N", "radicals_formed": "[NH]C[N+](=O)[O-] + [CH2]Cl", "bond_dissociation_enthalpy_kj_per_mol": 357}
{"bond": "C-Cl", "radicals_formed": "[CH2]NC[N+](=O)[O-] + chlorine atom, [Cl]", "bond_dissociation_enthalpy_kj_per_mol": 334}
{"bond": "C-N", "radicals_formed": "O=[N+][O-] + [CH2]NCCl", "bond_dissociation_enthalpy_kj_per_mol": 233}